Reaction energies, computed (gas phase, 298.15 K, ±0.9 kcal/mol):

| reaction | heat of reaction (kcal/mol) | Gibbs energy of reaction (kcal/mol) |
| --- | --- | --- |
| CC(C)c1cccc(C(=O)OCC(N)=O)c1 + ClCl = CC(C)c1ccc(Cl)c(C(=O)OCC(N)=O)c1 + Cl | -25.9 | -25.9 |
| C=C(C=CS(C)(=O)=O)c1ccccc1 + O = CS(=O)(=O)C=CC(CO)c1ccccc1 | -3.4 | 7.9 |
| C=C(C)C1CCC=CC1C1CC1 + ClCl = C=C(CCl)C1CCC=CC1C1CC1 + Cl | -27.1 | -26.1 |
| CC(C)(C)OC(=O)Cc1ocnc1CC(=O)c1cocn1 + ClCl = CC(C)(C)OC(=O)Cc1oc(Cl)nc1CC(=O)c1cocn1 + Cl | -26.2 | -25.7 |